# Computed electron affinities of radicals (gas phase, 298.15 K, ±0.6 kcal/mol)

| radical | anion | electron affinity (kcal/mol) |
| --- | --- | --- |
| CC(C)([O])CC1CC1 | CC(C)([O-])CC1CC1 | 46.9 |
| [CH2]C(=O)CC(=O)Nc1cccc(C(=O)OC)c1 | [CH2-]C(=O)CC(=O)Nc1cccc(C(=O)OC)c1 | 66.3 |
| COC(=O)c1cccc([N]C(=O)CC(C)=O)c1 | COC(=O)c1cccc([N-]C(=O)CC(C)=O)c1 | 73.9 |
| COC(=O)c1cccc(NC(=O)[CH]C(C)=O)c1 | COC(=O)c1cccc(NC(=O)[CH-]C(C)=O)c1 | 74.3 |